Reaction energies (computed, gas phase, 298.15 K, from a machine-learned potential, ±4 kJ/mol)

| reaction | heat of reaction (kJ/mol) |
| --- | --- |
| CC(C)(C)c1nc2ccc([N+](=O)[O-])cc2[nH]1 + 3 [H][H] (hydrogen) ⇌ CC(C)(C)c1nc2ccc(N)cc2[nH]1 + 2 O (water) | -445 |
| CC(C)(C)c1nc2ccccc2[nH]1 + ClCl (chlorine) ⇌ CC(C)(C)c1nc2ccc(Cl)cc2[nH]1 + Cl (hydrogen chloride) | -123 |
| CC(C)c1ccc2nc(C#N)[nH]c2c1 + ClCl (chlorine) ⇌ CC(C)(Cl)c1ccc2nc(C#N)[nH]c2c1 + Cl (hydrogen chloride) | -128 |
| CC(C)c1ccc2nc(C(=O)O)[nH]c2c1 + ClCl (chlorine) ⇌ CC(C)c1cc2[nH]c(C(=O)O)nc2cc1Cl + Cl (hydrogen chloride) | -114 |
| CC(C)c1ccc2nc(C(F)(F)F)[nH]c2c1 + O[N+](=O)[O-] (nitric acid) ⇌ CC(C)c1cc2[nH]c(C(F)(F)F)nc2cc1[N+](=O)[O-] + O (water) | -110 |
| CC(C)c1ccc2nc(C3CC3)[nH]c2c1 + [H][H] (hydrogen) ⇌ CC(C)c1ccc2nc(C(C)C)[nH]c2c1 | -151 |